# Conformers (computed, isolated molecules, atoms numbered as in the SMILES, hydrogens last, from a machine-learned potential, ±0.004 eV)

## c1cc2ncncc2c(CS[C@@H]2NCCCO2)n1

| conformer | shape | relative energy (eV) |
| --- | --- | --- |
| 1 | C8-C9-C10-S11 75°; C9-C10-S11-C12 77°; C10-S11-C12-N13 -169°; S11 on C12 axial | 0.000 |
| 2 | C8-C9-C10-S11 -98°; C9-C10-S11-C12 80°; C10-S11-C12-N13 179°; S11 on C12 axial | 0.010 |
| 3 | C8-C9-C10-S11 81°; C9-C10-S11-C12 -147°; C10-S11-C12-N13 67°; S11 on C12 equatorial | 0.033 |
| 4 | C8-C9-C10-S11 -70°; C9-C10-S11-C12 -52°; C10-S11-C12-N13 -157°; S11 on C12 equatorial | 0.037 |
| 5 | C8-C9-C10-S11 74°; C9-C10-S11-C12 72°; C10-S11-C12-N13 -165°; S11 on C12 equatorial | 0.070 |

## CCOCOCCC#N

| conformer | shape | relative energy (eV) |
| --- | --- | --- |
| 1 | C1-C2-O3-C4 -177°; C2-O3-C4-O5 -67°; O3-C4-O5-C6 -65°; C4-O5-C6-C7 164°; O5-C6-C7-C8 -65° | 0.000 |
| 2 | C1-C2-O3-C4 85°; C2-O3-C4-O5 73°; O3-C4-O5-C6 74°; C4-O5-C6-C7 -76°; O5-C6-C7-C8 -53° | 0.071 |
| 3 | C1-C2-O3-C4 85°; C2-O3-C4-O5 72°; O3-C4-O5-C6 65°; C4-O5-C6-C7 172°; O5-C6-C7-C8 -65° | 0.075 |
| 4 | C1-C2-O3-C4 92°; C2-O3-C4-O5 -72°; O3-C4-O5-C6 -66°; C4-O5-C6-C7 -173°; O5-C6-C7-C8 65° | 0.076 |
| 5 | C1-C2-O3-C4 86°; C2-O3-C4-O5 73°; O3-C4-O5-C6 69°; C4-O5-C6-C7 -91°; O5-C6-C7-C8 -174° | 0.081 |